# Geometry and vibrations (computed, isolated molecules, Å, at the energy minimum)

## NC(=O)[C@@H](Oc1nc(F)c(Cl)[nH]1)c1ccc(S(N)(=O)=O)cc1O, C11H10ClFN4O5S

33
NC(=O)[C@@H](Oc1nc(F)c(Cl)[nH]1)c1ccc(S(N)(=O)=O)cc1O
N 1.665 -2.948 -0.119
C 1.250 -1.931 0.655
O 1.859 -1.533 1.637
C -0.014 -1.209 0.177
O -0.843 -0.924 1.310
C -1.342 -2.019 1.888
N -1.244 -3.249 1.454
C -1.929 -3.977 2.384
F -2.037 -5.285 2.262
C -2.438 -3.198 3.370
Cl -3.352 -3.542 4.753
N -2.043 -1.906 3.033
C 0.306 0.098 -0.493
C -0.063 0.263 -1.829
C 0.154 1.453 -2.502
C 0.744 2.500 -1.801
S 1.018 4.037 -2.623
N -0.342 4.896 -2.288
O 2.104 4.692 -1.969
O 1.017 3.776 -4.027
C 1.136 2.367 -0.481
C 0.932 1.157 0.187
O 1.343 1.098 1.465
H 1.006 -3.420 -0.709
H 2.472 -3.461 0.190
H -0.567 -1.847 -0.512
H -2.224 -1.065 3.549
H -0.539 -0.561 -2.344
H -0.117 1.575 -3.540
H -0.863 5.105 -3.127
H -0.136 5.713 -1.733
H 1.629 3.175 0.038
H 1.458 0.169 1.744

Harmonic vibrations (cm^-1): 18, 21, 32, 38, 62, 65, 91, 126, 131, 145, 166, 170, 197, 207, 242, 249, 271, 298, 309, 332, 341, 368, 383, 411, 425, 440, 458, 475, 500, 506, 538, 551, 560, 569, 596, 619, 642, 655, 664, 687, 704, 717, 728, 738, 756, 820, 841, 865, 887, 910, 921, 968, 970, 1043, 1090, 1091, 1109, 1118, 1142, 1150, 1194, 1202, 1206, 1251, 1277, 1318, 1331, 1334, 1361, 1407, 1418, 1423, 1443, 1504, 1525, 1532, 1588, 1611, 1622, 1639, 1664, 1685, 1759, 3080, 3177, 3217, 3225, 3483, 3542, 3592, 3660, 3670, 3723
Zero-point energy: 142.7 kcal/mol
Entropy at 298.15 K (vibrations below 60 cm^-1 counted as 60): 640.2 J/(mol K)
Rotational constants (GHz): 0.569, 0.083, 0.080

## NC(=O)[C@@H](Oc1nccnn1)[C@@H]1CCCCN1B(O)O, C10H16BN5O4

36
NC(=O)[C@@H](Oc1nccnn1)[C@@H]1CCCCN1B(O)O
N 3.545 -1.225 0.082
C 2.356 -1.858 0.071
O 2.205 -3.036 -0.200
C 1.138 -1.018 0.407
O 1.543 0.327 0.689
C 0.874 1.024 1.618
N 0.011 0.408 2.419
C -0.605 1.209 3.274
C -0.324 2.570 3.304
N 0.584 3.103 2.492
N 1.203 2.318 1.622
C 0.145 -1.028 -0.765
C 0.759 -0.467 -2.049
C -0.354 -0.175 -3.048
C -1.260 0.952 -2.526
C -1.202 1.024 -0.997
N -1.073 -0.308 -0.419
B -2.049 -0.861 0.443
O -2.003 -2.149 0.928
O -3.114 -0.083 0.832
H 3.602 -0.248 0.299
H 4.369 -1.751 -0.144
H 0.673 -1.449 1.293
H -1.326 0.760 3.944
H -0.816 3.248 3.984
H -0.087 -2.080 -0.953
H 1.317 0.446 -1.832
H 1.465 -1.195 -2.445
H 0.062 0.085 -4.020
H -0.939 -1.086 -3.188
H -2.287 0.783 -2.849
H -0.946 1.914 -2.934
H -2.100 1.482 -0.593
H -0.356 1.647 -0.693
H -1.285 -2.686 0.595
H -3.726 -0.597 1.361

Harmonic vibrations (cm^-1): 27, 34, 47, 60, 68, 89, 109, 113, 135, 167, 169, 203, 225, 276, 309, 314, 342, 361, 381, 396, 440, 455, 464, 498, 507, 535, 548, 552, 585, 621, 636, 647, 668, 692, 732, 772, 797, 814, 845, 875, 881, 899, 950, 958, 977, 994, 996, 1009, 1026, 1038, 1066, 1071, 1092, 1102, 1105, 1114, 1132, 1168, 1186, 1190, 1207, 1267, 1289, 1305, 1314, 1324, 1350, 1357, 1359, 1377, 1384, 1399, 1401, 1410, 1422, 1424, 1461, 1491, 1499, 1509, 1514, 1533, 1571, 1603, 1617, 1762, 3021, 3025, 3039, 3046, 3049, 3086, 3099, 3103, 3108, 3134, 3188, 3221, 3604, 3746, 3884, 3892
Zero-point energy: 181.3 kcal/mol
Entropy at 298.15 K (vibrations below 60 cm^-1 counted as 60): 585.5 J/(mol K)
Rotational constants (GHz): 0.407, 0.328, 0.263

## NC(=O)[C@@H](Oc1nccnn1)[C@H]1CCCCN1B(O)O, C10H16BN5O4

36
NC(=O)[C@@H](Oc1nccnn1)[C@H]1CCCCN1B(O)O
N 3.054 -0.872 -0.051
C 2.375 0.295 -0.176
O 2.903 1.388 -0.148
C 0.860 0.144 -0.296
O 0.528 -1.128 -0.874
C 0.600 -1.227 -2.201
N 1.134 -0.231 -2.903
C 1.156 -0.438 -4.212
C 0.661 -1.615 -4.755
N 0.162 -2.575 -3.979
N 0.126 -2.387 -2.671
C 0.195 0.161 1.075
C 0.514 1.430 1.867
C -0.062 1.320 3.277
C -1.541 0.953 3.253
C -1.770 -0.270 2.376
N -1.250 -0.041 1.030
B -2.148 0.150 -0.042
O -1.695 0.526 -1.295
O -3.493 -0.037 0.219
H 2.587 -1.752 -0.167
H 4.055 -0.834 -0.012
H 0.504 0.949 -0.928
H 1.582 0.342 -4.830
H 0.665 -1.812 -5.817
H 0.610 -0.695 1.626
H 1.588 1.598 1.909
H 0.073 2.281 1.341
H 0.095 2.254 3.817
H 0.488 0.544 3.819
H -1.903 0.758 4.264
H -2.125 1.783 2.848
H -2.825 -0.514 2.311
H -1.251 -1.134 2.808
H -2.392 0.617 -1.942
H -4.061 0.071 -0.542

Harmonic vibrations (cm^-1): 28, 40, 48, 59, 66, 76, 102, 130, 141, 168, 203, 222, 240, 255, 288, 297, 330, 346, 372, 390, 398, 432, 450, 477, 489, 531, 548, 559, 590, 614, 619, 647, 654, 681, 706, 776, 816, 837, 863, 874, 880, 892, 934, 955, 964, 977, 992, 998, 1032, 1041, 1056, 1088, 1095, 1099, 1108, 1130, 1142, 1159, 1179, 1187, 1208, 1261, 1271, 1302, 1318, 1334, 1350, 1351, 1365, 1374, 1384, 1384, 1395, 1406, 1413, 1422, 1467, 1484, 1489, 1498, 1509, 1550, 1568, 1602, 1618, 1774, 2971, 2999, 3018, 3032, 3040, 3079, 3085, 3113, 3147, 3166, 3184, 3219, 3603, 3742, 3905, 3915
Zero-point energy: 181.0 kcal/mol
Entropy at 298.15 K (vibrations below 60 cm^-1 counted as 60): 588.4 J/(mol K)
Rotational constants (GHz): 0.548, 0.261, 0.200

## NC(=O)[C@@H](Oc1ncnc(S(N)(=O)=O)n1)C(=O)c1cncs1, C9H8N6O5S2

30
NC(=O)[C@@H](Oc1ncnc(S(N)(=O)=O)n1)C(=O)c1cncs1
N -3.962 1.170 -0.211
C -3.000 1.198 0.728
O -3.065 1.810 1.775
C -1.727 0.427 0.386
O -2.040 -0.524 -0.626
C -1.051 -1.325 -1.007
N -1.344 -2.153 -2.005
C -0.336 -2.936 -2.363
N 0.890 -2.942 -1.829
C 1.029 -2.072 -0.843
S 2.616 -2.038 0.002
N 3.660 -2.112 -1.234
O 2.660 -3.252 0.745
O 2.757 -0.759 0.606
N 0.112 -1.248 -0.366
C -0.652 1.401 -0.135
O -0.488 1.522 -1.330
C 0.136 2.127 0.851
C 0.026 2.172 2.220
N 0.948 2.945 2.861
C 1.756 3.482 1.984
S 1.458 3.100 0.344
H -4.813 1.670 -0.033
H -3.862 0.608 -1.035
H -1.378 -0.072 1.286
H -0.521 -3.634 -3.167
H 4.312 -1.344 -1.247
H 4.046 -3.026 -1.407
H -0.743 1.676 2.790
H 2.575 4.129 2.258

Harmonic vibrations (cm^-1): 15, 22, 32, 42, 48, 62, 78, 121, 130, 141, 154, 172, 188, 205, 265, 275, 290, 306, 316, 334, 367, 392, 410, 444, 448, 467, 471, 519, 543, 557, 601, 608, 612, 660, 670, 680, 720, 736, 769, 783, 833, 836, 861, 897, 904, 911, 942, 954, 998, 1014, 1016, 1073, 1106, 1126, 1155, 1187, 1195, 1238, 1271, 1274, 1298, 1342, 1344, 1360, 1402, 1415, 1421, 1432, 1470, 1544, 1580, 1590, 1609, 1626, 1734, 1777, 3122, 3205, 3228, 3240, 3564, 3604, 3691, 3744
Zero-point energy: 124.1 kcal/mol
Entropy at 298.15 K (vibrations below 60 cm^-1 counted as 60): 622.8 J/(mol K)
Rotational constants (GHz): 0.323, 0.211, 0.146